Conformers (calculated, isolated molecules, atoms numbered as in the SMILES, hydrogens last, ±0.1 kcal/mol)

**C[C@H](CC=O)OC(=O)CB(O)O**

conformer	shape	ΔE (kcal/mol)
1	C1-C2-C3-C4 175°; C2-C3-C4-O5 2°; C1-C2-O6-C7 -82°; C2-O6-C7-O8 4°; O6-C7-C9-B10 84°; hydrogen bond O11-H···O5 1.95 Å	0.00
2	C1-C2-C3-C4 72°; C2-C3-C4-O5 2°; C1-C2-O6-C7 -83°; C2-O6-C7-O8 0°; O6-C7-C9-B10 133°; hydrogen bond O12-H···O8 1.98 Å	3.27
3	C1-C2-C3-C4 -180°; C2-C3-C4-O5 137°; C1-C2-O6-C7 -82°; C2-O6-C7-O8 0°; O6-C7-C9-B10 -136°; hydrogen bond O11-H···O8 1.97 Å	3.47
4	C1-C2-C3-C4 180°; C2-C3-C4-O5 137°; C1-C2-O6-C7 -82°; C2-O6-C7-O8 0°; O6-C7-C9-B10 137°; hydrogen bond O11-H···O8 1.97 Å	3.48
5	C1-C2-C3-C4 180°; C2-C3-C4-O5 115°; C1-C2-O6-C7 -151°; C2-O6-C7-O8 8°; O6-C7-C9-B10 86°	6.67

**O=C1CC[C@H]1c1ccc([N+](=O)[O-])cc1**

conformer	shape	ΔE (kcal/mol)
1	C4-C5-C6-C7 -31°; C8-C9-N10-O11 180°	0.00
2	C4-C5-C6-C7 63°; C8-C9-N10-O11 0°	0.64